Calculated conformers (isolated molecules, atoms numbered as in the SMILES, hydrogens last, machine-learned potential, ±0.1 kcal/mol):

**NCNC(=O)CS**

conformer,shape,energy above the lowest (kcal/mol)
1,H8-N1-C2-N3 58°; N1-C2-N3-C4 69°; C2-N3-C4-O5 2°; N3-C4-C6-S7 -14°; C4-C6-S7-H15 -72°,0.00
2,H8-N1-C2-N3 62°; N1-C2-N3-C4 -69°; C2-N3-C4-O5 -1°; N3-C4-C6-S7 -18°; C4-C6-S7-H15 -70°,0.06
3,H8-N1-C2-N3 62°; N1-C2-N3-C4 -65°; C2-N3-C4-O5 -9°; N3-C4-C6-S7 -82°; C4-C6-S7-H15 -58°,1.28
4,H8-N1-C2-N3 -170°; N1-C2-N3-C4 -78°; C2-N3-C4-O5 -10°; N3-C4-C6-S7 -111°; C4-C6-S7-H15 -53°,2.79
5,H8-N1-C2-N3 -79°; N1-C2-N3-C4 163°; C2-N3-C4-O5 -9°; N3-C4-C6-S7 -83°; C4-C6-S7-H15 -58°,3.44

15
NCNC(=O)CS conformer 1, 0.00 kcal/mol
N -1.370 1.373 -1.662
C -0.197 0.538 -1.680
N 0.368 0.203 -0.378
C -0.300 -0.609 0.463
O -1.373 -1.121 0.182
C 0.308 -0.862 1.835
S 2.030 -0.376 2.104
H -1.186 2.246 -1.186
H -2.113 0.897 -1.168
H -0.459 -0.394 -2.176
H 0.589 1.027 -2.250
H 1.230 0.613 -0.060
H 0.163 -1.912 2.068
H -0.273 -0.290 2.557
H 2.583 -1.334 1.353

15
NCNC(=O)CS conformer 2, 0.06 kcal/mol
N 1.394 -1.982 0.499
C 0.004 -1.661 0.701
N -0.473 -0.453 0.033
C -0.046 0.758 0.439
O 0.728 0.912 1.372
C -0.595 1.978 -0.285
S -1.349 1.726 -1.912
H 1.965 -1.233 0.866
H 1.604 -2.082 -0.485
H -0.157 -1.533 1.768
H -0.614 -2.483 0.349
H -1.064 -0.504 -0.779
H -1.383 2.399 0.338
H 0.201 2.714 -0.340
H -0.217 1.444 -2.566

15
NCNC(=O)CS conformer 3, 1.28 kcal/mol
N 0.756 -1.549 1.604
C -0.118 -0.419 1.789
N -0.655 0.189 0.574
C 0.186 0.792 -0.302
O 1.363 0.993 -0.053
C -0.418 1.194 -1.630
S -0.476 -0.217 -2.771
H 1.574 -1.260 1.084
H 0.298 -2.285 1.083
H 0.435 0.351 2.318
H -0.970 -0.714 2.397
H -1.542 -0.131 0.225
H -1.449 1.524 -1.521
H 0.177 1.997 -2.052
H 0.839 -0.464 -2.743

15
NCNC(=O)CS conformer 4, 2.79 kcal/mol
N 1.256 -0.599 1.824
C 1.370 0.582 0.983
N 0.125 0.840 0.296
C -0.196 0.104 -0.802
O 0.590 -0.652 -1.346
C -1.599 0.291 -1.334
S -2.578 -1.211 -1.062
H 2.066 -0.677 2.424
H 1.240 -1.424 1.236
H 1.592 1.438 1.615
H 2.135 0.504 0.210
H -0.634 1.218 0.836
H -1.542 0.512 -2.396
H -2.129 1.098 -0.831
H -1.696 -2.025 -1.653

**CO[C@]12SC[C@H]1OC[C@H](C)C[C@]2(C(N)=O)C(F)F**

conformer,shape,energy above the lowest (kcal/mol)
1,C1-O2-C3-S4 54°; C11-C12-C13-N14 178°; C12-C13-N14-H33 171°; C11-C12-C16-F17 -171°,0.00
2,C1-O2-C3-S4 -31°; C11-C12-C13-N14 160°; C12-C13-N14-H33 9°; C11-C12-C16-F17 -49°,2.55
3,C1-O2-C3-S4 58°; C11-C12-C13-N14 -179°; C12-C13-N14-H33 173°; C11-C12-C16-F17 73°,3.88
4,C1-O2-C3-S4 55°; C11-C12-C13-N14 -133°; C12-C13-N14-H33 -173°; C11-C12-C16-F17 69°,4.61
5,C1-O2-C3-S4 -57°; C11-C12-C13-N14 47°; C12-C13-N14-H33 8°; C11-C12-C16-F17 -74°,5.68

**CO[C@]12SC[C@H]1OC[C@H](C)C[C@@]2(C(N)=O)C(F)F**

conformer,shape,energy above the lowest (kcal/mol)
1,C1-O2-C3-S4 -58°; C11-C12-C13-N14 180°; C12-C13-N14-H33 -10°; C11-C12-C16-F17 -176°,0.00
2,C1-O2-C3-S4 32°; C11-C12-C13-N14 0°; C12-C13-N14-H33 -174°; C11-C12-C16-F17 71°,1.71
3,C1-O2-C3-S4 49°; C11-C12-C13-N14 -4°; C12-C13-N14-H33 -172°; C11-C12-C16-F17 71°,2.01
4,C1-O2-C3-S4 55°; C11-C12-C13-N14 175°; C12-C13-N14-H33 175°; C11-C12-C16-F17 64°,2.48

**CO[C@]12SC[C@H]1OC[C@@H](C)C[C@]2(C(N)=O)C(F)F**

conformer,shape,energy above the lowest (kcal/mol)
1,C1-O2-C3-S4 48°; C11-C12-C13-N14 176°; C12-C13-N14-H33 174°; C11-C12-C16-F17 65°,0.00
2,C1-O2-C3-S4 -29°; C11-C12-C13-N14 176°; C12-C13-N14-H33 176°; C11-C12-C16-F17 -175°,2.49
3,C1-O2-C3-S4 32°; C11-C12-C13-N14 59°; C12-C13-N14-H33 179°; C11-C12-C16-F17 -163°; hydrogen bond N14-H···O7 1.91 Å,3.60
4,C1-O2-C3-S4 34°; C11-C12-C13-N14 -133°; C12-C13-N14-H33 -15°; C11-C12-C16-F17 65°,3.81
5,C1-O2-C3-S4 54°; C11-C12-C13-N14 177°; C12-C13-N14-H33 3°; C11-C12-C16-F17 70°,4.84

**CO[C@]12SC[C@H]1OC[C@@H](C)C[C@@]2(C(N)=O)C(F)F**

conformer,shape,energy above the lowest (kcal/mol)
1,C1-O2-C3-S4 46°; C11-C12-C13-N14 -161°; C12-C13-N14-H33 -4°; C11-C12-C16-F17 63°; hydrogen bond N14-H···O2 1.95 Å,0.00
2,C1-O2-C3-S4 -34°; C11-C12-C13-N14 -149°; C12-C13-N14-H33 -16°; C11-C12-C16-F17 70°; hydrogen bond N14-H···O2 1.94 Å,0.75
3,C1-O2-C3-S4 -31°; C11-C12-C13-N14 -137°; C12-C13-N14-H33 -171°; C11-C12-C16-F17 -172°; hydrogen bond N14-H···O2 1.88 Å,1.88
4,C1-O2-C3-S4 43°; C11-C12-C13-N14 -93°; C12-C13-N14-H33 20°; C11-C12-C16-F17 67°; hydrogen bond N14-H···O7 1.95 Å,2.90
5,C1-O2-C3-S4 -24°; C11-C12-C13-N14 -92°; C12-C13-N14-H33 19°; C11-C12-C16-F17 68°; hydrogen bond N14-H···O7 1.93 Å,3.66

**C1=CC[C@H](c2cccs2)CC1**

conformer,shape,energy above the lowest (kcal/mol)
1,C3-C4-C5-C6 114°,0.00
2,C3-C4-C5-C6 -14°,0.54